Calculated conformers (isolated molecules, atoms numbered as in the SMILES, hydrogens last, ±0.4 kJ/mol)

**O=S(=O)(c1ccc(OC(F)(F)F)cc1)[C@@]12CCCC[C@@H]1CCC2**

conformer: shape, relative energy (kJ/mol)
1: O1-S2-C4-C5 -26°; C6-C7-O8-C9 -2°; C7-O8-C9-F10 -179°; O1-S2-C15-C16 176°; S2 on C15 axial; C23 on C15 equatorial; C21 on C20 axial, 0.0
2: O1-S2-C4-C5 24°; C6-C7-O8-C9 9°; C7-O8-C9-F10 175°; O1-S2-C15-C16 -51°; S2 on C15 axial; C23 on C15 equatorial; C21 on C20 axial, 0.0
3: O1-S2-C4-C5 -24°; C6-C7-O8-C9 -90°; C7-O8-C9-F10 -180°; O1-S2-C15-C16 167°; S2 on C15 equatorial; C23 on C15 axial; C21 on C20 equatorial, 1.4
4: O1-S2-C4-C5 -22°; C6-C7-O8-C9 -91°; C7-O8-C9-F10 61°; O1-S2-C15-C16 45°; S2 on C15 equatorial; C23 on C15 axial; C21 on C20 equatorial, 1.5
5: O1-S2-C4-C5 21°; C6-C7-O8-C9 176°; C7-O8-C9-F10 -58°; O1-S2-C15-C16 64°; S2 on C15 axial; C23 on C15 equatorial; C21 on C20 axial, 2.6

**O=S(=O)(c1ccc2c(c1)CCCCCC2)[C@@H]1CCCCN1**

1: O1-S2-C4-C5 163°; O1-S2-C16-C17 47°, 0.0
2: O1-S2-C4-C5 -18°; O1-S2-C16-C17 48°, 0.2
3: O1-S2-C4-C5 158°; O1-S2-C16-C17 162°; S2 on C16 axial, 2.8
4: O1-S2-C4-C5 160°; O1-S2-C16-C17 -52°; S2 on C16 equatorial, 4.6

**O=S(=O)(c1ccc2cc[nH]c2c1)[C@@H]1NCCCO1**

1: O1-S2-C4-C5 -27°; O1-S2-C13-N14 -77°; S2 on C13 equatorial, 0.0
2: O1-S2-C4-C5 161°; O1-S2-C13-N14 -78°; S2 on C13 equatorial, 0.5
3: O1-S2-C4-C5 -29°; O1-S2-C13-N14 51°; S2 on C13 axial, 1.1
4: O1-S2-C4-C5 -28°; O1-S2-C13-N14 -173°; S2 on C13 equatorial, 1.7
5: O1-S2-C4-C5 21°; O1-S2-C13-N14 -58°; S2 on C13 equatorial, 3.3

**O=S(=O)(c1ccc2cccc(/C=N/O)c2c1)C1CCCCC1**

1: O1-S2-C4-C5 -20°; C10-C11-C12-N13 -176°; C12-N13-O14-H29 178°; O1-S2-C17-C18 54°; S2 on C17 equatorial, 0.0
2: O1-S2-C4-C5 -164°; C10-C11-C12-N13 -177°; C12-N13-O14-H29 178°; O1-S2-C17-C18 -52°; S2 on C17 equatorial, 0.4
3: O1-S2-C4-C5 36°; C10-C11-C12-N13 23°; C12-N13-O14-H29 -178°; O1-S2-C17-C18 60°; S2 on C17 equatorial, 2.1
4: O1-S2-C4-C5 -160°; C10-C11-C12-N13 -26°; C12-N13-O14-H29 178°; O1-S2-C17-C18 -179°; S2 on C17 equatorial, 2.4
5: O1-S2-C4-C5 168°; C10-C11-C12-N13 -14°; C12-N13-O14-H29 179°; O1-S2-C17-C18 -71°; S2 on C17 equatorial, 2.8

**O=S(=O)(c1ccc2ccccc2c1)C1CCNCC1**

1: O1-S2-C4-C5 156°; O1-S2-C14-C15 51°; S2 on C14 equatorial, 0.0
2: O1-S2-C4-C5 -35°; O1-S2-C14-C15 174°; S2 on C14 equatorial, 0.7
3: O1-S2-C4-C5 -20°; O1-S2-C14-C15 -69°; S2 on C14 equatorial, 2.9
4: O1-S2-C4-C5 157°; O1-S2-C14-C15 50°; S2 on C14 equatorial, 2.9
5: O1-S2-C4-C5 -36°; O1-S2-C14-C15 177°; S2 on C14 axial, 11.1

**O=S(=O)(c1ccc2ccccc2c1)c1cccc2ccccc12**

1: O1-S2-C4-C5 -179°; O1-S2-C14-C15 -135°, 0.0
2: O1-S2-C4-C5 0°; O1-S2-C14-C15 134°, 3.1
3: O1-S2-C4-C5 -4°; O1-S2-C14-C15 133°, 3.1